Conformers of CC(C)(C)C(C)(C)/C(=C/[C@@H](O)n1ccc(CCO)c1)c1nnn[nH]1, computed (isolated molecules, atoms numbered as in the SMILES, hydrogens last, ±0.1 kcal/mol)

| conformer | shape | ΔE (kcal/mol) |
| --- | --- | --- |
| 1 | C1-C2-C5-C6 -42°; C2-C5-C8-C9 115°; C8-C9-C10-O11 -173°; C9-C10-O11-H42 179°; C9-C10-N12-C13 127°; hydrogen bond N24-H···O18 1.88 Å | 0.00 |
| 2 | C1-C2-C5-C6 166°; C2-C5-C8-C9 -116°; C8-C9-C10-O11 166°; C9-C10-O11-H42 -179°; C9-C10-N12-C13 139° | 4.65 |
| 3 | C1-C2-C5-C6 -160°; C2-C5-C8-C9 115°; C8-C9-C10-O11 -177°; C9-C10-O11-H42 180°; C9-C10-N12-C13 130° | 5.07 |
| 4 | C1-C2-C5-C6 -51°; C2-C5-C8-C9 86°; C8-C9-C10-O11 168°; C9-C10-O11-H42 179°; C9-C10-N12-C13 137° | 6.04 |
| 5 | C1-C2-C5-C6 -178°; C2-C5-C8-C9 108°; C8-C9-C10-O11 86°; C9-C10-O11-H42 166°; C9-C10-N12-C13 -63°; hydrogen bond N24-H···O11 2.03 Å | 6.24 |